Bond dissociation enthalpies of Brc1cccc(-c2ccccc2)n1, computed (isolated molecules, 298.15 K, machine-learned potential, ±2 kJ/mol):

| bond | radicals formed | bond dissociation enthalpy (kJ/mol) |
| --- | --- | --- |
| C-Br | [Br] (bromine atom) + [c]1cccc(-c2ccccc2)n1 | 324 |
| C-H | Brc1cccc(-c2[c]cccc2)n1 + [H] (hydrogen atom) | 466 |
| C-H | Brc1c[c]cc(-c2ccccc2)n1 + [H] (hydrogen atom) | 470 |
| C-H | Brc1cc[c]c(-c2ccccc2)n1 + [H] (hydrogen atom) | 471 |
| C-H | Brc1cccc(-c2c[c]ccc2)n1 + [H] (hydrogen atom) | 472 |
| C-H | Brc1cccc(-c2cc[c]cc2)n1 + [H] (hydrogen atom) | 472 |
| C-H | Brc1[c]ccc(-c2ccccc2)n1 + [H] (hydrogen atom) | 480 |
| C-C | Brc1ccc[c]n1 + [c]1ccccc1 (phenyl radical) | 483 |